## Enthalpies of isomers of C11H18O2Si (calculated, gas phase, 298.15 K, machine-learned potential, ±0.6 kcal/mol)

isomer	ΔH relative to the lowest isomer listed (kcal/mol)
COC(C[SiH3])(Cc1ccccc1)OC	72.2
C=C/C=C(\CC(C)=O)C(=O)[Si](C)(C)C	55.9
CC(=O)O[C@H]1C=C[C@@H]([Si](C)(C)C)C=C1	36.3
C[Si](C)(C)[C@H]1C=C[C@@H](CC(=O)O)C=C1	30.1
C[Si](C)(C)C(O)(O)Cc1ccccc1	26.5
CC(C)(C)CO[SiH2]Oc1ccccc1	0.0